## Reaction thermochemistry (computed, gas phase, 298.15 K, ±0.03 eV)

reaction: type; ΔH (eV)
CC(=O)OC1CCCC(C(C)(C)C)C1 + C (methane) = CC(=O)OC1CCCC(C)C1 + CC(C)C (isobutane): exchange of groups with methane; 0.088
CC(=O)OC1CCCC(C(C)(C)C)C1 + ClCl (chlorine) = CC(=O)OC1CC(C(C)(C)C)CCC1Cl + Cl (hydrogen chloride): chlorination of a saturated carbon; -1.344
CC(=O)OC1CCCC(C(F)(F)F)C1 + ClCl (chlorine) = O=C(CCl)OC1CCCC(C(F)(F)F)C1 + Cl (hydrogen chloride): chlorination of a saturated carbon; -0.985
CC(=O)OC1CCCC(C(F)(F)F)C1 + ClCl (chlorine) = CC(=O)OC1CC(Cl)CC(C(F)(F)F)C1 + Cl (hydrogen chloride): chlorination of a saturated carbon; -1.335
CC(=O)OC1CCCC(C(N)=O)C1 + ClCl (chlorine) = CC(=O)OC1CC(C(N)=O)CCC1Cl + Cl (hydrogen chloride): chlorination of a saturated carbon; -1.376
CC(=O)OC1CCCC(C(N)=O)C1 + O (water) = CC(=O)OC1CCCC(C(=O)O)C1 + N (ammonia): hydrolysis of the C(=O)-N bond; 0.041
CC(=O)OC1CCCC(C)C1 + C (methane) = CC (ethane) + CC1CCCC(OC=O)C1: exchange of groups with methane; 0.425
CC(=O)OC1CCCC(C)C1 + ClCl (chlorine) = CC(=O)OC1CCCC(C)C1Cl + Cl (hydrogen chloride): chlorination of a saturated carbon; -1.321
CC(=O)OC1CCCC(C2CC2)C1 + ClCl (chlorine) = CC(=O)OC1CCCC(Cl)(C2CC2)C1 + Cl (hydrogen chloride): chlorination of a saturated carbon; -1.347
CC(=O)OC1CCCC(C2CC2)C1 + C (methane) = CC (ethane) + O=COC1CCCC(C2CC2)C1: exchange of groups with methane; 0.427
CC(=O)OC1CCCC(Cc2ccccc2)C1 + ClCl (chlorine) = CC(=O)OC1CCC(Cl)C(Cc2ccccc2)C1 + Cl (hydrogen chloride): chlorination of a saturated carbon; -1.404
CC(=O)OC1CCCC(Cc2ccccc2)C1 + C (methane) = CC(=O)OC1CCCC(C)C1 + Cc1ccccc1 (toluene): exchange of groups with methane; 0.142
CC(=O)OC1CCCC(Cl)C1 + ClCl (chlorine) = CC(=O)OC1CCCC(Cl)C1Cl + Cl (hydrogen chloride): chlorination of a saturated carbon; -1.231
CC(=O)OC1CCCC(Cl)C1 + ClCl (chlorine) = CC(=O)OC1CCCC(Cl)(Cl)C1 + Cl (hydrogen chloride): chlorination of a saturated carbon; -1.225
CC(=O)OC1CCCC(F)C1 + C (methane) = CC (ethane) + O=COC1CCCC(F)C1: exchange of groups with methane; 0.429
CC(=O)OC1CCCC(F)C1 + O (water) = CC(=O)O (acetic acid) + OC1CCCC(F)C1: hydrolysis of the C(=O)-O bond; 0.166
CC(=O)OC1CCCC(OO)C1 + ClCl (chlorine) = O=C(CCl)OC1CCCC(OO)C1 + Cl (hydrogen chloride): chlorination of a saturated carbon; -0.988
CC(=O)OC1CCCC(OO)C1 + C (methane) = CC (ethane) + O=COC1CCCC(OO)C1: exchange of groups with methane; 0.390
CC(=O)OC1CCCC(OS(C)(=O)=O)C1 + N (ammonia) = CC(=O)OC1CCCC(N)C1 + CS(=O)(=O)O: exchange of methylsulfonyloxy for amino; 0.102
CC(=O)OC1CCCC(OS(C)(=O)=O)C1 + O (water) = CC(=O)OC1CCCC(O)C1 + CS(=O)(=O)O: hydrolysis of the sulfonate or sulfate; 0.202
CC(=O)OC1CCCC(P(C)(C)=O)C1 + ClCl (chlorine) = CP(C)(=O)C1CCCC(OC(=O)CCl)C1 + Cl (hydrogen chloride): chlorination of a saturated carbon; -1.005
CC(=O)OC1CCCC(P(C)(C)=O)C1 + C (methane) = CC (ethane) + CP(C)(=O)C1CCCC(OC=O)C1: exchange of groups with methane; 0.434
CC(=O)OC1CCCC(S(C)(=O)=O)C1 + ClCl (chlorine) = CC(=O)OC1(Cl)CCCC(S(C)(=O)=O)C1 + Cl (hydrogen chloride): chlorination of a saturated carbon; -1.250
CC(=O)OC1CCCC(S(C)(=O)=O)C1 + C (methane) = CC (ethane) + CS(=O)(=O)C1CCCC(OC=O)C1: exchange of groups with methane; 0.441